## Computed enthalpies of homolysis (gas phase, 298.15 K, machine-learned potential, ±1.8 kJ/mol)

### CCNC(=O)OCOC

bond: radicals formed; enthalpy of homolysis (kJ/mol)
C-O: CCNC(=O)OC[O] + [CH3] (methyl radical); 345.9
C-C: [CH3] (methyl radical) + [CH2]NC(=O)OCOC; 352.3
C-O: [CH2]OC(=O)NCC + C[O] (methoxy radical); 374.1
C-O: CCNC([O])=O + [CH2]OC; 377.9
C-H: C[CH]NC(=O)OCOC + [H] (hydrogen atom); 396.5
C-O: CCN[C]=O + COC[O]; 405.1
C-N: [CH2]C (ethyl radical) + COCOC([NH])=O; 406.0
C-H: [CH2]OCOC(=O)NCC + [H] (hydrogen atom); 407.2
C-H: CCNC(=O)O[CH]OC + [H] (hydrogen atom); 413.7
C-N: CC[NH] + COCO[C]=O; 424.0
C-H: [CH2]CNC(=O)OCOC + [H] (hydrogen atom); 430.1
N-H: CC[N]C(=O)OCOC + [H] (hydrogen atom); 454.4

### CC(=O)S

C-S: C[C]=O (acetyl radical) + [SH] (sulfanyl radical); 310.1
C-C: [CH3] (methyl radical) + O=[C]S; 343.0
S-H: CC(=O)[S] + [H] (hydrogen atom); 370.5
C-H: [CH2]C(=O)S + [H] (hydrogen atom); 407.0